# Bond dissociation enthalpy by substituent (calculated, gas phase, 298.15 K, machine-learned potential, ±2 kJ/mol)

substituent: molecule | product | bond dissociation enthalpy (kJ/mol)
- tert-butyl: C=CC(OC=N)C(C)(C)C | C=CC(OC=[N])C(C)(C)C + [H] | 411.5
- methoxy: C=CC(OC)OC=N | C=CC(OC)OC=[N] + [H] | 411.9
- 4-methoxyphenyl: C=CC(OC=N)c1ccc(OC)cc1 | C=CC(OC=[N])c1ccc(OC)cc1 + [H] | 412.4
- chloromethyl: C=CC(CCl)OC=N | C=CC(CCl)OC=[N] + [H] | 414.6
- ethynyl: C#CC(C=C)OC=N | C#CC(C=C)OC=[N] + [H] | 416.4

- H: C=C(C)CC(=O)OC(C)C | C=C(C)CC([O])=O + C[CH]C | 378.8
- 2-oxopropyl: C=C(C)CC(=O)OC(C)CCC(C)=O | C=C(C)CC([O])=O + C[CH]CCC(C)=O | 379.4
- allyl: C=CCCC(C)OC(=O)CC(=C)C | C=CCC[CH]C + C=C(C)CC([O])=O | 379.6
- 4-chlorophenyl: C=C(C)CC(=O)OC(C)Cc1ccc(Cl)cc1 | C=C(C)CC([O])=O + C[CH]Cc1ccc(Cl)cc1 | 386.1
- phenyl: C=C(C)CC(=O)OC(C)Cc1ccccc1 | C=C(C)CC([O])=O + C[CH]Cc1ccccc1 | 388.5